Geometry, computed (isolated molecules, Å, at the energy minimum)

27
C10H12N2O3
C 0.427 2.562 2.119
C -0.397 -0.475 -1.669
H 0.709 2.507 -1.948
H 1.638 0.991 -1.985
H -2.406 -0.356 -1.825
O -3.071 -3.196 0.304
N -1.634 -0.997 -1.813
H -1.056 -2.961 -2.082
C 2.199 0.936 1.985
C 1.041 1.620 -0.020
C 2.014 0.848 0.609
N -0.877 -2.675 0.562
H -2.807 -2.676 -2.121
C 0.823 1.523 -1.502
H -0.190 3.229 2.704
C 1.405 1.791 2.741
H -0.050 -2.281 0.142
H -0.508 3.079 0.258
C -1.878 -2.412 -1.627
H -0.922 -2.829 1.553
C 0.250 2.478 0.744
H 1.547 1.858 3.810
O 0.609 -1.127 -1.456
C -2.015 -2.803 -0.157
H 2.959 0.336 2.466
O -0.423 0.862 -1.809
H 2.614 0.170 0.018
SMILES: NC(=O)CNC(=O)OCc1ccccc1

44
C15H22N2O4S
H 1.910 -1.143 3.223
O -1.042 -0.114 2.973
H -1.656 -0.809 0.749
H -3.825 2.818 -0.494
H -0.435 3.153 -2.030
C 1.453 -1.480 0.884
C -2.335 1.414 0.062
H 3.475 -3.695 -0.468
O 0.540 -3.446 -0.116
C -0.534 1.030 -1.698
N 0.954 -1.040 3.511
O 2.693 -0.926 1.088
H -2.151 0.980 1.972
C 1.588 -2.668 0.236
N 0.336 -0.762 1.282
H 0.200 1.786 1.529
H -2.816 3.422 -2.711
C -0.872 0.990 -0.192
C 3.600 -1.788 0.562
C 0.125 1.957 0.458
C -2.765 2.658 -0.693
C 1.498 1.820 -0.223
H 1.525 -5.269 -0.241
H -0.762 2.210 -3.469
C 0.021 -0.603 2.617
C -0.717 -0.483 0.302
H 1.396 -4.360 -1.770
H 2.213 1.291 0.399
O -2.585 1.657 1.429
C 0.888 -4.615 -0.839
H -2.966 0.583 -0.294
H 4.631 -1.504 0.659
S 1.271 0.839 -1.747
H 0.786 -0.743 4.455
H -0.245 2.972 0.333
C 2.988 -2.867 0.015
H -2.235 3.523 -0.287
C -0.999 2.296 -2.408
H -0.512 -1.130 -0.547
H -3.056 1.688 -2.594
H -0.044 -5.123 -1.061
H -0.964 0.160 -2.202
H 1.912 2.794 -0.475
C -2.487 2.527 -2.182
SMILES: COc1ccoc1N(C[C@@]12CCS[C@@H]1CCC[C@@H]2O)C(N)=O

44
C15H22N2O4S
H -2.637 2.535 2.406
H 1.514 1.793 -2.653
H 2.833 -2.184 -3.430
O 0.692 -0.128 -3.246
H 1.178 -0.391 1.326
C -1.158 -0.979 2.234
H 0.644 1.258 1.616
H -0.877 -3.258 -0.266
H 1.352 3.414 -2.170
C 2.629 -1.593 -2.555
H 1.467 -0.879 -5.021
H -0.254 -0.436 -4.997
C -0.932 -0.114 0.982
H 0.177 0.091 3.551
H -0.932 -0.680 -1.132
C -1.186 -1.098 -0.158
O 2.781 -0.770 -0.482
H 0.287 -1.928 -4.194
C 0.524 0.401 0.961
H -2.840 0.538 3.766
C 0.549 -0.897 -4.433
O -2.010 1.853 -0.064
C -1.980 1.010 1.068
C -1.832 0.936 3.619
H -0.898 2.389 2.307
C -0.861 -0.246 3.529
H 4.104 -2.260 -1.021
H -1.255 2.454 0.003
N 1.039 0.804 -0.354
H -2.221 -1.239 2.246
H -2.956 0.514 1.081
C 1.611 -0.605 -2.368
O 0.534 2.984 0.047
H -0.999 -0.909 4.384
H -2.253 -1.331 -0.169
C -1.823 1.811 2.362
N 1.565 2.468 -1.907
C 3.288 -1.655 -1.371
H -1.606 1.546 4.494
H 0.621 -2.326 -0.281
C 1.012 2.139 -0.701
C 1.738 -0.134 -1.098
S -0.246 -2.527 1.955
C -0.384 -2.375 0.134
SMILES: COc1ccoc1N(C[C@@]12CCS[C@H]1CCC[C@H]2O)C(N)=O

48
C18H26N2O2
H 2.722 0.585 -0.695
H -3.460 3.352 -0.960
H 0.128 -4.091 0.636
H 2.878 -0.410 -4.212
O -5.568 1.824 2.005
H 1.135 0.786 3.737
H 1.709 0.543 -3.295
C -3.953 2.847 -0.133
C 2.537 -0.163 -3.206
C 1.506 0.267 1.019
C 0.885 -2.257 -0.463
C 0.488 -3.234 0.124
H 0.545 -0.438 -1.406
C -2.418 0.183 2.105
H 3.744 -2.625 -3.210
C 2.096 -1.437 -2.485
H -6.184 -0.483 2.575
H 4.077 -1.834 -1.673
N -1.114 0.227 1.802
O 0.527 1.188 0.485
H 0.980 -0.538 1.527
H 0.212 -1.535 -3.557
H 3.358 0.336 -2.694
H 3.172 0.322 2.328
C -2.992 1.922 0.552
H 1.536 -2.409 -4.333
H -4.335 3.585 0.568
C -3.393 0.979 1.526
C -0.756 1.091 0.871
N -5.208 -0.377 2.363
H -2.686 -0.518 2.886
H 2.902 1.820 1.452
H 3.091 -0.892 0.196
H -4.819 2.305 -0.510
H 0.745 -3.088 -2.905
C 1.646 1.577 3.190
C -4.813 0.870 1.964
C 1.084 -2.164 -3.371
C -1.652 1.957 0.226
H 0.896 2.300 2.875
C 2.279 -0.264 -0.174
H 2.330 2.081 3.872
H -1.274 2.637 -0.523
H 3.017 -3.249 -1.725
C 2.398 1.015 1.992
H -4.705 -1.187 2.053
C 1.403 -1.067 -1.145
C 3.305 -2.340 -2.253
SMILES: C#C[C@@H](C[C@@H](CC)Oc1cc(C)c(C(N)=O)cn1)C(C)(C)C

48
C18H26N2O2
C -1.421 0.411 -2.122
H -4.040 0.708 -1.483
C -1.006 -0.080 -0.728
C 2.116 -1.044 3.461
H 5.820 1.476 3.493
C 2.691 0.320 1.569
C -1.375 2.908 -1.618
H -2.905 -2.115 -1.122
C -0.795 -2.524 -1.469
H -1.870 2.148 -4.211
H 0.502 -2.392 3.020
C -2.229 1.740 -2.106
C 2.273 -1.508 4.878
H -0.494 3.036 -2.245
H -3.338 1.217 -3.898
H -2.538 -3.800 -1.461
N 5.063 1.095 2.955
H -2.146 -3.114 0.115
H -4.091 2.461 -1.296
H 3.313 -1.729 5.107
C 0.722 0.591 -3.711
H 1.577 0.658 -4.337
H -0.838 -2.285 -2.534
C -2.710 2.029 -3.528
H -0.116 -3.371 -1.369
O 0.053 -1.779 0.608
H 0.809 -1.124 -1.198
H -0.433 0.694 -0.219
H -3.173 1.489 -0.153
O 3.894 0.848 4.872
H -1.958 3.829 -1.655
H -3.299 2.947 -3.546
H -1.900 -0.279 -0.138
C -3.451 1.584 -1.202
C -0.160 -1.344 -0.754
C 3.987 0.651 3.674
C 1.005 -1.170 1.330
H 1.672 -2.399 5.046
C -0.249 0.512 -3.001
C -2.176 -2.908 -0.953
H 3.269 1.114 1.113
N 1.744 -0.219 0.787
H -2.086 -0.340 -2.562
H -1.046 2.765 -0.589
H 1.965 -0.727 5.570
C 2.931 -0.042 2.884
C 1.152 -1.610 2.654
H 5.283 0.674 2.072
SMILES: C#C[C@@H](C[C@H](CC)Oc1cc(C)c(C(N)=O)cn1)C(C)(C)C

12
C4H5F3
H -2.063 -1.536 -0.682
C -1.854 -0.490 -0.459
H -1.883 0.074 -1.389
C 0.479 0.361 -0.258
F 1.841 -0.212 1.579
C -0.533 -0.356 0.220
H -2.655 -0.135 0.189
H -0.401 -0.880 1.159
H 0.413 0.907 -1.189
F 2.792 0.035 -0.339
C 1.790 0.477 0.436
F 2.074 1.755 0.731
SMILES: C/C=C/C(F)(F)F